Effects of one substituent (computed, isolated molecules, 298.15 K, machine-learned potential, ±2 kJ/mol)

Bond dissociation enthalpy:

{"substituent": "formyl", "molecule": "NCCC(N)CC=O", "product": "NCC[CH]CC=O + [NH2]", "bond_dissociation_enthalpy_kj_per_mol": 358.2}
{"substituent": "chloro", "molecule": "NCCC(N)CCl", "product": "NCC[CH]CCl + [NH2]", "bond_dissociation_enthalpy_kj_per_mol": 359.8}
{"substituent": "aminomethyl", "molecule": "NCCC(N)CCN", "product": "NCC[CH]CCN + [NH2]", "bond_dissociation_enthalpy_kj_per_mol": 360.3}
{"substituent": "hydroxy", "molecule": "NCCC(N)CO", "product": "NCC[CH]CO + [NH2]", "bond_dissociation_enthalpy_kj_per_mol": 362.8}
{"substituent": "fluoro", "molecule": "NCCC(N)CF", "product": "NCC[CH]CF + [NH2]", "bond_dissociation_enthalpy_kj_per_mol": 364.3}

{"substituent": "dimethylamino", "molecule": "CC(=O)OC(NC(=O)c1ccccc1)N(C)C", "product": "CC(=O)OC(NC(=O)c1[c]cccc1)N(C)C + [H]", "bond_dissociation_enthalpy_kj_per_mol": 464.5}
{"substituent": "vinyl", "molecule": "C=CC(NC(=O)c1ccccc1)OC(C)=O", "product": "C=CC(NC(=O)c1[c]cccc1)OC(C)=O + [H]", "bond_dissociation_enthalpy_kj_per_mol": 465.1}
{"substituent": "hydroxymethyl", "molecule": "CC(=O)OC(CO)NC(=O)c1ccccc1", "product": "CC(=O)OC(CO)NC(=O)c1[c]cccc1 + [H]", "bond_dissociation_enthalpy_kj_per_mol": 465.5}
{"substituent": "amino", "molecule": "CC(=O)OC(N)NC(=O)c1ccccc1", "product": "CC(=O)OC(N)NC(=O)c1[c]cccc1 + [H]", "bond_dissociation_enthalpy_kj_per_mol": 465.5}
{"substituent": "fluoro", "molecule": "CC(=O)OC(F)NC(=O)c1ccccc1", "product": "CC(=O)OC(F)NC(=O)c1[c]cccc1 + [H]", "bond_dissociation_enthalpy_kj_per_mol": 465.7}

Deprotonation enthalpy:

{"substituent": "methoxycarbonyl", "molecule": "COC(=O)c1c[nH]c(C(C)=O)n1", "product": "COC(=O)c1c[n-]c(C(C)=O)n1", "deprotonation_enthalpy_kj_per_mol": 1393.5}
{"substituent": "ethynyl", "molecule": "C#Cc1c[nH]c(C(C)=O)n1", "product": "C#Cc1c[n-]c(C(C)=O)n1", "deprotonation_enthalpy_kj_per_mol": 1401.1}
{"substituent": "isopropyl", "molecule": "CC(=O)c1nc(C(C)C)c[nH]1", "product": "CC(=O)c1nc(C(C)C)c[n-]1", "deprotonation_enthalpy_kj_per_mol": 1432.3}
{"substituent": "H", "molecule": "CC(=O)c1ncc[nH]1", "product": "CC(=O)c1ncc[n-]1", "deprotonation_enthalpy_kj_per_mol": 1433.0}
{"substituent": "dimethylamino", "molecule": "CC(=O)c1nc(N(C)C)c[nH]1", "product": "CC(=O)c1nc(N(C)C)c[n-]1", "deprotonation_enthalpy_kj_per_mol": 1433.1}